A distorted molecule: calculated positions (pm), relaxed positions (pm), forces (nN, ±0.014) and work on the way back, half of force times distance (zJ); atoms in the order of the SMILES, hydrogens last

## CC(=O)OC(=N)Cc1ccncc1

atom	x (pm)	y (pm)	z (pm)	x0 (pm)	y0 (pm)	z0 (pm)	Fx (nN)	Fy (nN)	Fz (nN)	work (zJ)
C1	188.3	124.5	-261.0	181.7	137.3	-250.3	-2.881	0.582	13.124	83
C2	98.1	21.5	-251.8	81.0	26.6	-253.4	-16.107	-10.607	-7.454	117
O3	8.0	-20.2	-359.3	11.5	-2.3	-347.0	8.977	4.378	9.060	111
O4	74.7	-36.4	-130.0	79.4	-37.0	-132.8	4.663	5.521	-1.379	11
C5	-7.6	-135.1	-93.7	-10.7	-139.7	-102.0	1.562	-1.951	-3.268	16
N6	-78.2	-204.6	-164.6	-93.8	-196.3	-177.4	-6.065	-0.511	-10.389	112
C7	13.8	-183.0	37.0	4.9	-173.2	43.4	-2.740	3.909	7.413	55
C8	-37.1	-53.8	124.0	-39.8	-58.6	130.4	-3.401	-11.443	-8.054	6
C9	30.3	5.1	208.6	49.6	13.5	208.7	20.887	12.230	10.729	253
C10	11.5	137.7	285.6	2.1	119.1	285.7	-21.697	-14.033	-16.014	232
N11	-125.1	164.2	292.0	-125.8	156.9	289.4	4.306	1.325	-0.948	-5
C12	-201.8	90.2	207.4	-211.1	87.0	213.6	-0.739	-0.311	1.679	9
C13	-167.0	-22.7	134.7	-173.5	-20.0	133.5	-8.770	0.461	-2.875	31
H14	172.6	185.6	-328.1	187.1	183.6	-348.2	-0.992	8.038	-12.258	108
H15	157.8	200.5	-172.8	151.9	210.5	-175.6	0.538	-2.738	-1.843	-13
H16	276.5	99.3	-226.5	278.8	97.9	-221.2	7.773	-1.787	1.265	14
H17	-91.1	-163.0	-274.4	-90.6	-158.1	-271.5	1.433	-1.878	6.200	5
H18	120.6	-198.6	59.6	109.5	-196.4	63.7	-1.195	-0.775	0.338	6
H19	-71.5	-254.8	59.9	-55.3	-261.7	62.4	3.257	0.276	-0.549	25
H20	164.4	-18.2	206.3	154.6	-11.7	210.0	-6.219	0.604	0.302	33
H21	77.9	155.7	341.0	70.2	176.3	347.4	14.439	6.118	13.067	49
H22	-306.1	113.6	210.4	-314.5	118.5	217.5	-0.624	0.455	0.188	4
H23	-256.6	-80.3	80.7	-247.3	-72.2	74.0	3.594	2.139	1.668	20

Sum of the work: 1282 zJ. Energy above the relaxed shape: 1441 zJ